Calculated reaction enthalpies from bond strengths (isolated molecules, 298.15 K, bond dissociation enthalpies in kJ/mol, ±2 kJ/mol)

NC(F)C(=O)NCS + hydrogen sulfide, S -> NC(F)S + O=CNCS
Broken: C-C in NC(F)C(=O)NCS 363, S-H in hydrogen sulfide, S 380
Formed: C-S in NC(F)S 309, C-H in O=CNCS 397
ΔH = 743 - 706 = 37 kJ/mol

NC(F)C(=O)NC[N+](=O)[O-] + hydrogen fluoride, F -> O=[N+]([O-])CF + NC(=O)C(N)F
Broken: C-N in NC(F)C(=O)NC[N+](=O)[O-] 409, F-H in hydrogen fluoride, F 570
Formed: C-F in O=[N+]([O-])CF 455, N-H in NC(=O)C(N)F 475
ΔH = 979 - 930 = 49 kJ/mol

NC(N)C(=O)NCC(=O)O + ammonia, N -> NC(=O)NCC(=O)O + NCN
Broken: C-C in NC(N)C(=O)NCC(=O)O 350, N-H in ammonia, N 449
Formed: C-N in NC(=O)NCC(=O)O 409, C-H in NCN 384
ΔH = 799 - 793 = 6 kJ/mol

NC(N)C(=O)NCCF + hydrogen peroxide, OO -> ONCCF + NC(N)C(=O)O
Broken: N-C in NC(N)C(=O)NCCF 423, O-O in hydrogen peroxide, OO 210
Formed: N-O in ONCCF 268, C-O in NC(N)C(=O)O 459
ΔH = 633 - 727 = -94 kJ/mol